Calculated positions (Å), relaxed positions (Å), forces (eV/Å, ±0.009) and work on the way back, half of force times distance (eV), distorted molecules. Atoms in the order of the SMILES, hydrogens last

## O=C(C[C@H](O)c1ccc(Cl)cc1)C[N+](=O)[O-]

Positions:
O1 -1.788 0.158 -2.771
C2 -0.837 -0.465 -2.426
C3 -0.177 -0.289 -1.050
C4 -0.963 0.681 -0.122
O5 -0.985 1.990 -0.717
C6 -0.349 0.769 1.223
C7 -0.542 -0.242 2.162
C8 0.109 -0.241 3.374
C9 0.979 0.799 3.664
Cl10 1.780 0.812 5.192
C11 1.236 1.829 2.759
C12 0.547 1.808 1.530
C13 -0.180 -1.433 -3.396
N14 0.881 -2.274 -2.771
O15 0.495 -3.275 -2.238
O16 2.004 -1.845 -2.763
H17 -0.100 -1.318 -0.560
H18 0.837 0.040 -1.181
H19 -1.988 0.294 -0.015
H20 -1.529 1.906 -1.534
H21 -1.232 -1.038 1.915
H22 -0.113 -0.966 4.086
H23 1.877 2.636 3.009
H24 0.715 2.585 0.807
H25 0.313 -0.846 -4.161
H26 -0.925 -2.091 -3.837

Relaxed positions:
O1 -1.782 0.156 -2.775
C2 -0.812 -0.460 -2.400
C3 -0.198 -0.303 -1.037
C4 -0.973 0.674 -0.155
O5 -0.996 1.962 -0.737
C6 -0.320 0.760 1.200
C7 -0.550 -0.239 2.142
C8 0.091 -0.219 3.374
C9 0.967 0.819 3.658
Cl10 1.776 0.853 5.189
C11 1.201 1.832 2.739
C12 0.554 1.797 1.509
C13 -0.172 -1.422 -3.402
N14 0.874 -2.269 -2.777
O15 0.503 -3.306 -2.249
O16 2.020 -1.848 -2.793
H17 -0.134 -1.287 -0.565
H18 0.831 0.045 -1.162
H19 -1.994 0.300 -0.033
H20 -1.519 1.886 -1.539
H21 -1.242 -1.043 1.920
H22 -0.087 -0.991 4.107
H23 1.878 2.636 2.987
H24 0.718 2.586 0.789
H25 0.304 -0.841 -4.187
H26 -0.937 -2.078 -3.802

Forces:
O1 -1.305 0.654 -0.663
C2 1.741 -0.493 1.642
C3 -1.040 -1.246 0.727
C4 -0.331 0.091 -1.333
O5 -0.638 -0.662 -0.536
C6 1.202 0.459 0.574
C7 -0.407 0.000 -0.686
C8 0.173 1.179 -0.694
C9 0.335 0.310 -0.105
Cl10 0.090 0.010 0.212
C11 -1.334 -0.867 -0.694
C12 0.123 -0.433 0.519
C13 0.099 0.007 -0.603
N14 -1.172 1.190 -0.320
O15 -0.369 -1.718 0.755
O16 1.272 0.405 -0.146
H17 -0.143 1.177 -0.573
H18 0.556 0.303 -0.096
H19 0.157 0.118 -0.117
H20 0.595 0.044 0.900
H21 -0.032 -0.099 0.123
H22 -0.118 -1.124 1.072
H23 0.509 0.429 0.179
H24 -0.007 0.153 -0.086
H25 -0.008 0.096 -0.152
H26 0.054 0.018 0.103

Work:
O1 -0.003
C2 0.042
C3 0.024
C4 0.023
O5 0.018
C6 0.009
C7 0.008
C8 0.011
C9 0.001
Cl10 0.000
C11 0.029
C12 -0.003
C13 0.002
N14 0.008
O15 0.021
O16 0.012
H17 0.022
H18 -0.002
H19 0.001
H20 0.000
H21 0.001
H22 0.024
H23 -0.002
H24 0.001
H25 0.002
H26 0.002

Sum of the work: 0.253 eV. Energy above the relaxed shape: 0.254 eV

## C[S@](=O)CCCCCO

Positions:
C1 -1.850 2.071 0.623
S2 -0.760 2.144 -0.738
O3 -1.091 0.904 -1.562
C4 0.763 1.837 0.249
C5 0.917 0.340 0.785
C6 1.423 -0.576 -0.234
C7 1.048 -2.041 -0.068
C8 -0.328 -2.367 -0.724
O9 -1.333 -1.591 -0.307
H10 -1.887 1.198 1.168
H11 -3.026 2.238 0.116
H12 -1.712 2.943 1.306
H13 0.748 2.562 1.125
H14 1.560 2.057 -0.406
H15 1.481 0.348 1.640
H16 -0.147 0.024 0.969
H17 1.119 -0.305 -1.283
H18 2.564 -0.457 -0.284
H19 1.886 -2.657 -0.487
H20 0.963 -2.281 1.002
H21 -0.475 -3.514 -0.438
H22 -0.137 -2.326 -1.828
H23 -1.397 -0.676 -0.782

Relaxed positions:
C1 -1.940 2.126 0.612
S2 -0.749 2.146 -0.727
O3 -1.042 0.930 -1.544
C4 0.737 1.813 0.258
C5 0.829 0.375 0.756
C6 1.436 -0.575 -0.282
C7 1.035 -2.031 -0.046
C8 -0.292 -2.390 -0.703
O9 -1.375 -1.584 -0.278
H10 -1.903 1.169 1.128
H11 -2.914 2.258 0.149
H12 -1.735 2.952 1.291
H13 0.713 2.549 1.064
H14 1.577 2.059 -0.393
H15 1.438 0.357 1.663
H16 -0.156 0.011 1.042
H17 1.110 -0.277 -1.279
H18 2.522 -0.468 -0.259
H19 1.796 -2.701 -0.455
H20 0.979 -2.233 1.028
H21 -0.554 -3.420 -0.463
H22 -0.179 -2.321 -1.790
H23 -1.335 -0.750 -0.772

Forces:
C1 -4.456 3.516 -1.326
S2 0.408 -1.375 -0.332
O3 0.384 0.968 0.671
C4 -0.473 -0.870 1.788
C5 -4.284 2.115 -2.051
C6 2.677 -0.566 -2.700
C7 0.196 -0.205 0.326
C8 3.196 -3.215 -0.819
O9 -2.318 2.836 0.080
H10 0.241 -2.086 0.885
H11 3.425 -0.526 1.430
H12 0.051 -0.584 -0.613
H13 -0.042 -0.676 -1.229
H14 1.033 0.467 -0.668
H15 1.198 -0.063 2.198
H16 1.103 0.133 0.553
H17 0.006 0.103 1.024
H18 -1.311 -0.313 0.139
H19 -1.002 0.214 0.212
H20 0.151 -0.011 -0.148
H21 -0.343 2.307 -0.696
H22 -0.471 -0.067 0.592
H23 0.630 -2.103 0.686

Work:
C1 0.305
S2 -0.001
O3 0.028
C4 0.025
C5 0.255
C6 0.082
C7 0.001
C8 0.086
O9 0.060
H10 0.011
H11 0.210
H12 0.001
H13 0.043
H14 0.005
H15 -0.001
H16 0.014
H17 0.003
H18 0.031
H19 0.044
H20 -0.001
H21 0.131
H22 0.021
H23 0.101

Sum of the work: 1.453 eV. Energy above the relaxed shape: 1.536 eV

## COOc1ccc(F)o1

Positions:
C1 0.535 0.369 -2.680
O2 1.033 -0.358 -1.575
O3 -0.199 -0.929 -0.795
C4 -0.238 -0.555 0.304
C5 0.090 -1.138 1.482
C6 -0.248 -0.196 2.511
C7 -0.731 0.871 1.841
F8 -1.183 2.027 2.259
O9 -0.751 0.709 0.515
H10 0.012 -0.288 -3.373
H11 1.426 0.775 -3.156
H12 -0.119 1.178 -2.355
H13 0.514 -2.119 1.595
H14 -0.147 -0.297 3.576

Relaxed positions:
C1 0.535 0.369 -2.680
O2 1.033 -0.358 -1.575
O3 -0.193 -0.980 -0.946
C4 -0.238 -0.555 0.304
C5 0.090 -1.138 1.482
C6 -0.248 -0.196 2.511
C7 -0.731 0.871 1.841
F8 -1.183 2.027 2.259
O9 -0.751 0.709 0.515
H10 0.012 -0.288 -3.373
H11 1.426 0.775 -3.156
H12 -0.119 1.178 -2.355
H13 0.514 -2.119 1.595
H14 -0.147 -0.297 3.576

Forces:
C1 -0.268 -0.284 0.289
O2 1.261 0.521 -0.315
O3 -0.877 -3.985 -9.588
C4 0.067 2.678 7.719
C5 0.114 0.221 1.308
C6 0.135 -0.436 0.098
C7 -0.121 0.279 -0.445
F8 0.040 -0.065 0.072
O9 -0.344 0.946 0.950
H10 -0.022 0.030 -0.037
H11 0.031 0.015 0.002
H12 0.011 0.056 -0.029
H13 0.002 0.010 -0.027
H14 -0.026 0.016 0.003

Work:
C1 0.000
O2 0.000
O3 0.823
C4 0.000
C5 0.000
C6 0.000
C7 0.000
F8 0.000
O9 0.000
H10 0.000
H11 0.000
H12 0.000
H13 0.000
H14 0.000

Sum of the work: 0.823 eV. Energy above the relaxed shape: 0.709 eV